**Bond lengths and angles (computed, gas phase, atoms numbered as in the SMILES, hydrogens last)**

C=C/C=C/C=C/C(F)(F)F:

| bond | length (Å) |
| --- | --- |
| C1=C2 | 1.339 |
| C2-C3 | 1.448 |
| C3=C4 | 1.346 |
| C4-C5 | 1.446 |
| C5=C6 | 1.337 |
| C6-C7 | 1.487 |
| C7-F8 | 1.342 |
| C7-F9 | 1.342 |
| C7-F10 | 1.335 |

| angle | value (degrees) |
| --- | --- |
| C1-C2-C3 | 123.4 |
| C2-C3-C4 | 123.7 |
| C3-C4-C5 | 122.8 |
| C4-C5-C6 | 123.4 |
| C5-C6-C7 | 122.9 |
| C6-C7-F8 | 111.3 |
| C6-C7-F9 | 111.3 |
| C6-C7-F10 | 113.0 |
| F8-C7-F9 | 106.5 |
| F8-C7-F10 | 107.2 |
| F9-C7-F10 | 107.2 |

C=C/C=C\C=C\C(F)(F)F:

| bond | length (Å) |
| --- | --- |
| C1=C2 | 1.340 |
| C2-C3 | 1.450 |
| C3=C4 | 1.349 |
| C4-C5 | 1.449 |
| C5=C6 | 1.337 |
| C6-C7 | 1.488 |
| C7-F8 | 1.342 |
| C7-F9 | 1.341 |
| C7-F10 | 1.336 |

| angle | value (degrees) |
| --- | --- |
| C1-C2-C3 | 122.3 |
| C2-C3-C4 | 126.5 |
| C3-C4-C5 | 125.3 |
| C4-C5-C6 | 122.6 |
| C5-C6-C7 | 122.9 |
| C6-C7-F8 | 111.3 |
| C6-C7-F9 | 111.3 |
| C6-C7-F10 | 113.0 |
| F8-C7-F9 | 106.5 |
| F8-C7-F10 | 107.2 |
| F9-C7-F10 | 107.2 |

C#C/C=C/[C@H](OC=C)C(F)(F)F:

| bond | length (Å) |
| --- | --- |
| C1#C2 | 1.207 |
| C2-C3 | 1.424 |
| C3=C4 | 1.337 |
| C4-C5 | 1.496 |
| C5-O6 | 1.410 |
| O6-C7 | 1.361 |
| C7=C8 | 1.331 |
| C5-C9 | 1.524 |
| C9-F10 | 1.332 |
| C9-F11 | 1.336 |
| C9-F12 | 1.331 |

| angle | value (degrees) |
| --- | --- |
| C1-C2-C3 | 178.8 |
| C2-C3-C4 | 123.4 |
| C3-C4-C5 | 122.5 |
| C4-C5-O6 | 112.2 |
| C4-C5-C9 | 111.1 |
| O6-C5-C9 | 104.9 |
| C5-O6-C7 | 117.0 |
| O6-C7-C8 | 128.1 |
| C5-C9-F10 | 111.9 |
| C5-C9-F11 | 109.8 |
| C5-C9-F12 | 111.2 |
| F10-C9-F11 | 107.9 |
| F10-C9-F12 | 108.0 |
| F11-C9-F12 | 107.7 |

C#C/C=C\[C@H](OC=C)C(F)(F)F:

| bond | length (Å) |
| --- | --- |
| C1#C2 | 1.208 |
| C2-C3 | 1.425 |
| C3=C4 | 1.339 |
| C4-C5 | 1.497 |
| C5-O6 | 1.411 |
| O6-C7 | 1.362 |
| C7=C8 | 1.331 |
| C5-C9 | 1.522 |
| C9-F10 | 1.333 |
| C9-F11 | 1.335 |
| C9-F12 | 1.331 |

| angle | value (degrees) |
| --- | --- |
| C1-C2-C3 | 179.3 |
| C2-C3-C4 | 123.8 |
| C3-C4-C5 | 124.2 |
| C4-C5-O6 | 111.5 |
| C4-C5-C9 | 111.0 |
| O6-C5-C9 | 105.3 |
| C5-O6-C7 | 116.5 |
| O6-C7-C8 | 128.0 |
| C5-C9-F10 | 112.0 |
| C5-C9-F11 | 109.8 |
| C5-C9-F12 | 111.4 |
| F10-C9-F11 | 107.8 |
| F10-C9-F12 | 107.9 |
| F11-C9-F12 | 107.8 |

C=C/C(=C(/O)c1cc(C#N)ccc1C=O)C1CCCCC1:

| bond | length (Å) |
| --- | --- |
| C1=C2 | 1.341 |
| C2-C3 | 1.465 |
| C3=C4 | 1.353 |
| C4-O5 | 1.371 |
| C4-C6 | 1.489 |
| C6:C7 | 1.394 |
| C7:C8 | 1.395 |
| C8-C9 | 1.435 |
| C9#N10 | 1.158 |
| C8:C11 | 1.394 |
| C11:C12 | 1.384 |
| C12:C13 | 1.397 |
| C13-C14 | 1.477 |
| C14=O15 | 1.214 |
| C3-C16 | 1.513 |
| C16-C17 | 1.533 |
| C17-C18 | 1.525 |
| C18-C19 | 1.525 |
| C19-C20 | 1.525 |
| C20-C21 | 1.525 |
| C13:C6 | 1.411 |
| C21-C16 | 1.534 |

| angle | value (degrees) |
| --- | --- |
| C1-C2-C3 | 126.8 |
| C2-C3-C4 | 119.7 |
| C2-C3-C16 | 119.1 |
| C4-C3-C16 | 121.3 |
| C3-C4-O5 | 120.8 |
| C3-C4-C6 | 123.8 |
| O5-C4-C6 | 115.0 |
| C4-C6-C7 | 118.1 |
| C4-C6-C13 | 124.2 |
| C7-C6-C13 | 117.7 |
| C6-C7-C8 | 121.3 |
| C7-C8-C9 | 119.5 |
| C7-C8-C11 | 120.7 |
| C9-C8-C11 | 119.8 |

C=C/C(=C(\O)c1cc(C#N)ccc1C=O)C1CCCCC1:

| bond | length (Å) |
| --- | --- |
| C1=C2 | 1.339 |
| C2-C3 | 1.473 |
| C3=C4 | 1.348 |
| C4-O5 | 1.367 |
| C4-C6 | 1.484 |
| C6:C7 | 1.392 |
| C7:C8 | 1.394 |
| C8-C9 | 1.435 |
| C9#N10 | 1.158 |
| C8:C11 | 1.398 |
| C11:C12 | 1.383 |
| C12:C13 | 1.395 |
| C13-C14 | 1.488 |
| C14=O15 | 1.210 |
| C3-C16 | 1.511 |
| C16-C17 | 1.531 |
| C17-C18 | 1.525 |
| C18-C19 | 1.525 |
| C19-C20 | 1.525 |
| C20-C21 | 1.526 |
| C13:C6 | 1.400 |
| C21-C16 | 1.534 |

| angle | value (degrees) |
| --- | --- |
| C1-C2-C3 | 125.7 |
| C2-C3-C4 | 120.7 |
| C2-C3-C16 | 117.3 |
| C4-C3-C16 | 121.8 |
| C3-C4-O5 | 124.8 |
| C3-C4-C6 | 124.7 |
| O5-C4-C6 | 110.5 |
| C4-C6-C7 | 119.4 |
| C4-C6-C13 | 121.5 |
| C7-C6-C13 | 119.1 |
| C6-C7-C8 | 120.1 |
| C7-C8-C9 | 119.4 |
| C7-C8-C11 | 120.6 |
| C9-C8-C11 | 119.9 |